# Calculated vibrations (gas phase, harmonic)

## N#C/C=C\[C@@H]1C[C@H]1C(N)=O, C7H8N2O

Harmonic vibrations (cm^-1): 62, 78, 111, 161, 206, 236, 284, 374, 412, 452, 480, 568, 580, 617, 721, 735, 761, 814, 826, 915, 940, 982, 995, 1037, 1076, 1095, 1123, 1133, 1151, 1220, 1241, 1285, 1376, 1418, 1458, 1504, 1643, 1664, 1763, 2273, 3149, 3150, 3165, 3201, 3211, 3253, 3567, 3702
Zero-point energy: 371.8 kJ/mol
Entropy at 298.15 K (vibrations below 60 cm^-1 counted as 60): 405.3 J/(mol K)
Rotational constants (GHz): 1.957, 1.147, 0.782

## C=C[C@@H]1CC[C@@H](C(=O)N/C(=C\[C@@H](NN)[C@@H](O)Br)c2cnnnc2)C1, C15H21BrN6O2

Harmonic vibrations (cm^-1): 10, 15, 32, 38, 44, 50, 60, 72, 85, 92, 115, 134, 150, 162, 178, 204, 216, 234, 248, 270, 278, 307, 313, 323, 340, 346, 374, 402, 448, 469, 490, 538, 542, 592, 604, 621, 651, 662, 672, 679, 689, 700, 715, 778, 781, 832, 842, 852, 874, 885, 904, 935, 939, 946, 950, 959, 970, 980, 990, 1016, 1020, 1024, 1043, 1056, 1085, 1093, 1100, 1106, 1118, 1132, 1133, 1158, 1173, 1195, 1201, 1214, 1226, 1238, 1264, 1275, 1285, 1302, 1303, 1309, 1315, 1323, 1332, 1340, 1347, 1358, 1375, 1377, 1394, 1403, 1414, 1463, 1468, 1482, 1491, 1506, 1506, 1518, 1563, 1616, 1670, 1688, 1695, 1758, 3028, 3038, 3045, 3049, 3052, 3059, 3104, 3110, 3123, 3125, 3146, 3159, 3186, 3186, 3190, 3238, 3460, 3476, 3518, 3575, 3711
Zero-point energy: 960.8 kJ/mol
Entropy at 298.15 K (vibrations below 60 cm^-1 counted as 60): 697.5 J/(mol K)
Rotational constants (GHz): 0.274, 0.093, 0.077

## C=C[C@@H]1CC[C@@H](C(=O)N/C(=C\[C@H](NN)[C@H](O)Br)c2cnnnc2)C1, C15H21BrN6O2

Harmonic vibrations (cm^-1): 4, 20, 26, 38, 42, 44, 56, 66, 84, 95, 125, 129, 137, 175, 187, 198, 235, 252, 283, 288, 296, 301, 312, 338, 347, 370, 374, 410, 453, 484, 487, 526, 539, 566, 600, 620, 648, 668, 674, 702, 728, 752, 782, 792, 801, 815, 829, 860, 866, 896, 907, 938, 939, 943, 948, 952, 960, 979, 984, 1009, 1025, 1031, 1041, 1049, 1058, 1084, 1090, 1098, 1120, 1126, 1134, 1169, 1189, 1191, 1197, 1202, 1210, 1242, 1258, 1267, 1283, 1302, 1303, 1311, 1322, 1327, 1337, 1343, 1353, 1366, 1379, 1390, 1394, 1406, 1413, 1456, 1491, 1493, 1519, 1524, 1530, 1548, 1559, 1611, 1661, 1691, 1709, 1749, 2988, 3042, 3052, 3054, 3066, 3072, 3103, 3110, 3122, 3127, 3134, 3153, 3185, 3187, 3191, 3238, 3444, 3480, 3499, 3572, 3617
Zero-point energy: 962.2 kJ/mol
Entropy at 298.15 K (vibrations below 60 cm^-1 counted as 60): 692.9 J/(mol K)
Rotational constants (GHz): 0.211, 0.119, 0.083

## C=C[C@@H]1CC[C@H](C(=O)N/C(=C\[C@@H](NN)[C@@H](O)Br)c2cnnnc2)C1, C15H21BrN6O2

Harmonic vibrations (cm^-1): 15, 25, 31, 42, 49, 54, 68, 80, 97, 123, 126, 142, 153, 182, 200, 220, 230, 254, 267, 288, 299, 316, 318, 340, 348, 366, 370, 387, 423, 472, 494, 560, 580, 612, 628, 643, 652, 674, 692, 701, 728, 746, 758, 763, 784, 814, 845, 852, 863, 894, 898, 926, 940, 947, 949, 953, 968, 980, 985, 997, 1010, 1023, 1041, 1044, 1056, 1065, 1083, 1092, 1101, 1116, 1139, 1165, 1174, 1188, 1196, 1201, 1234, 1237, 1256, 1278, 1300, 1306, 1313, 1320, 1330, 1330, 1335, 1342, 1354, 1361, 1363, 1385, 1390, 1394, 1415, 1455, 1479, 1493, 1504, 1519, 1528, 1558, 1562, 1612, 1665, 1685, 1706, 1741, 3043, 3054, 3060, 3068, 3090, 3097, 3102, 3107, 3111, 3123, 3127, 3149, 3180, 3186, 3188, 3236, 3448, 3461, 3498, 3517, 3575
Zero-point energy: 962.9 kJ/mol
Entropy at 298.15 K (vibrations below 60 cm^-1 counted as 60): 680.8 J/(mol K)
Rotational constants (GHz): 0.223, 0.146, 0.122

## CC(=O)C[C@@H]1C(=O)N[C@@H]1CF, C7H10FNO2

Harmonic vibrations (cm^-1): 43, 60, 73, 95, 112, 120, 185, 214, 271, 354, 389, 447, 468, 503, 542, 626, 680, 735, 833, 852, 882, 915, 953, 1004, 1029, 1066, 1083, 1141, 1171, 1176, 1192, 1209, 1237, 1267, 1294, 1343, 1376, 1388, 1396, 1413, 1447, 1462, 1475, 1487, 1517, 1771, 1852, 3035, 3046, 3065, 3075, 3084, 3110, 3116, 3137, 3166, 3629
Zero-point energy: 440.3 kJ/mol
Entropy at 298.15 K (vibrations below 60 cm^-1 counted as 60): 451.8 J/(mol K)
Rotational constants (GHz): 1.323, 0.825, 0.562

## O=C1[C@@H](CF)CC[C@@H]1Br, C6H8BrFO

Harmonic vibrations (cm^-1): 51, 96, 124, 144, 213, 289, 303, 438, 496, 580, 612, 666, 748, 805, 845, 897, 939, 985, 1010, 1037, 1097, 1114, 1150, 1191, 1194, 1223, 1246, 1286, 1320, 1327, 1353, 1357, 1418, 1484, 1501, 1513, 1807, 3055, 3065, 3073, 3080, 3124, 3131, 3134, 3164
Zero-point energy: 351.0 kJ/mol
Entropy at 298.15 K (vibrations below 60 cm^-1 counted as 60): 397.4 J/(mol K)
Rotational constants (GHz): 2.487, 0.665, 0.600